**Computed conformers of C#CCCc1cccc(C(=O)OC)c1 (isolated molecules, atoms numbered as in the SMILES, hydrogens last, ±0.004 eV)**

{"conformer": "1", "shape": "C2-C3-C4-C5 -65°; C3-C4-C5-C6 94°; C8-C9-C10-O11 -178°; C9-C10-O12-C13 180°", "energy_above_the_lowest_ev": 0.000}
{"conformer": "2", "shape": "C2-C3-C4-C5 179°; C3-C4-C5-C6 -90°; C8-C9-C10-O11 179°; C9-C10-O12-C13 -180°", "energy_above_the_lowest_ev": 0.001}
{"conformer": "3", "shape": "C2-C3-C4-C5 180°; C3-C4-C5-C6 -89°; C8-C9-C10-O11 -1°; C9-C10-O12-C13 180°", "energy_above_the_lowest_ev": 0.003}
{"conformer": "4", "shape": "C2-C3-C4-C5 -65°; C3-C4-C5-C6 94°; C8-C9-C10-O11 1°; C9-C10-O12-C13 -180°", "energy_above_the_lowest_ev": 0.006}
{"conformer": "5", "shape": "C2-C3-C4-C5 64°; C3-C4-C5-C6 85°; C8-C9-C10-O11 1°; C9-C10-O12-C13 -180°", "energy_above_the_lowest_ev": 0.008}